Calculated positions (Å), a relaxed molecule. Atoms in the order of the SMILES, hydrogens last

**OCN1C=CNC=C1**

Bonds of each atom but hydrogen, with their lengths:
O1: C2 1.42, H9 0.96
C2: O1 1.42, N3 1.44, H10 1.09, H11 1.09
N3: C2 1.44, C4 1.41, C8 1.42
C4: N3 1.41, C5 1.34, H12 1.09
C5: C4 1.34, N6 1.41, H13 1.08
N6: C5 1.41, C7 1.41, H14 1.01
C7: N6 1.41, C8 1.33, H15 1.08
C8: N3 1.42, C7 1.33, H16 1.08

Angles: O1–C2–N3 115°, C2–N3–C4 115°, C2–N3–C8 114°, C4–N3–C8 113°, N3–C4–C5 122°, C4–C5–N6 122°, C5–N6–C7 113°, N6–C7–C8 122°, N3–C8–C7 122°

atom	x (Å)	y (Å)	z (Å)
O1	2.10	-0.48	-1.27
C2	0.81	-1.02	-1.50
N3	-0.20	-0.61	-0.56
C4	-0.62	0.73	-0.69
C5	-1.11	1.43	0.34
N6	-1.25	0.86	1.62
C7	-0.42	-0.27	1.81
C8	0.07	-0.97	0.79
H9	2.03	0.48	-1.25
H10	0.94	-2.10	-1.44
H11	0.46	-0.75	-2.50
H12	-0.59	1.15	-1.69
H13	-1.47	2.44	0.21
H14	-1.17	1.54	2.36
H15	-0.25	-0.58	2.83
H16	0.67	-1.85	0.94